Computed conformers of CC(=O)NCOC(=O)OCc1ccc(Cl)cc1 (gas phase, atoms numbered as in the SMILES, hydrogens last, ±0.4 kJ/mol)

conformer: shape | ΔE (kJ/mol)
- 1: C1-C2-N4-C5 176°; C2-N4-C5-O6 -93°; N4-C5-O6-C7 -68°; C5-O6-C7-O8 2°; O6-C7-O9-C10 -179° | 0.0
- 2: C1-C2-N4-C5 -14°; C2-N4-C5-O6 -75°; N4-C5-O6-C7 -71°; C5-O6-C7-O8 -2°; O6-C7-O9-C10 177° | 2.7
- 3: C1-C2-N4-C5 -14°; C2-N4-C5-O6 -75°; N4-C5-O6-C7 -72°; C5-O6-C7-O8 -2°; O6-C7-O9-C10 -176° | 2.9
- 4: C1-C2-N4-C5 171°; C2-N4-C5-O6 -88°; N4-C5-O6-C7 179°; C5-O6-C7-O8 1°; O6-C7-O9-C10 176° | 7.1
- 5: C1-C2-N4-C5 -13°; C2-N4-C5-O6 -75°; N4-C5-O6-C7 176°; C5-O6-C7-O8 2°; O6-C7-O9-C10 175° | 10.5